**Calculated reaction enthalpies from bond strengths (isolated molecules, 298.15 K, bond dissociation enthalpies in kcal/mol, from a machine-learned potential, ±0.6 kcal/mol)**

C#Cc1cccc(S(=O)(=O)NCSC)c1 + C -> C#Cc1cccc(S(=O)(=O)NC)c1 + CSC
Broken: N-C in C#Cc1cccc(S(=O)(=O)NCSC)c1 82.6, C-H in C 104.7
Formed: N-C in C#Cc1cccc(S(=O)(=O)NC)c1 88.8, C-H in CSC 93.5
ΔH = 187.3 - 182.3 = 5.0 kcal/mol

Cc1ccc(C(C)C)nn1 + OO -> CC(C)c1ccc(CO)nn1 + O
Broken: C-H in Cc1ccc(C(C)C)nn1 91.7, O-O in OO 50.1
Formed: C-O in CC(C)c1ccc(CO)nn1 84.9, H-O in O 118.6
ΔH = 141.8 - 203.5 = -61.7 kcal/mol